# Computed enthalpies of homolysis (gas phase, 298.15 K, some bonds left out, ±0.02 eV)

## O=S(=O)(NCc1ccccc1)c1cccc(S)c1

bond,radicals formed,enthalpy of homolysis (eV)
C-H,O=S(=O)(NCc1ccccc1)c1[c]c(S)ccc1 + [H],4.995
C-H,O=S(=O)(NCc1ccccc1)c1[c]ccc(S)c1 + [H],4.989
C-H,O=S(=O)(NCc1ccccc1)c1cc[c]c(S)c1 + [H],4.925
C-H,O=S(=O)(NCc1[c]cccc1)c1cccc(S)c1 + [H],4.908
C-H,O=S(=O)(NCc1cc[c]cc1)c1cccc(S)c1 + [H],4.906
C-H,O=S(=O)(NCc1ccccc1)c1c[c]cc(S)c1 + [H],4.904
C-H,O=S(=O)(NCc1c[c]ccc1)c1cccc(S)c1 + [H],4.886
N-H,O=S(=O)([N]Cc1ccccc1)c1cccc(S)c1 + [H],4.459
C-C,[CH2]NS(=O)(=O)c1cccc(S)c1 + [c]1ccccc1,4.336
C-S,O=S(=O)(NCc1ccccc1)c1c[c]ccc1 + [SH],3.852
C-S,O=[S](=O)NCc1ccccc1 + Sc1c[c]ccc1,3.744
C-H,O=S(=O)(N[CH]c1ccccc1)c1cccc(S)c1 + [H],3.720
C-N,[NH]S(=O)(=O)c1cccc(S)c1 + [CH2]c1ccccc1,3.545
S-H,O=S(=O)(NCc1ccccc1)c1cccc([S])c1 + [H],3.529
N-S,O=[S](=O)c1cccc(S)c1 + [NH]Cc1ccccc1,3.334

## CC(=O)OC1CCN([N+](=O)[O-])CC1

bond,radicals formed,enthalpy of homolysis (eV)
C-H,CC(=O)OC1[CH]CN([N+](=O)[O-])CC1 + [H],4.416
C-O,C[C]=O + [O]C1CCN([N+](=O)[O-])CC1,4.366
C-H,CC(=O)O[C]1CCN([N+](=O)[O-])CC1 + [H],4.307
C-H,[CH2]C(=O)OC1CCN([N+](=O)[O-])CC1 + [H],4.280
C-C,[CH3] + O=[C]OC1CCN([N+](=O)[O-])CC1,4.074
C-H,CC(=O)OC1C[CH]N([N+](=O)[O-])CC1 + [H],4.053
C-O,CC([O])=O + O=[N+]([O-])N1CC[CH]CC1,3.901
N-N,CC(=O)OC1CC[N]CC1 + O=[N+][O-],2.102

## Cc1c[nH]c(C(C)(C)C)n1

bond,radicals formed,enthalpy of homolysis (eV)
C-H,Cc1[c][nH]c(C(C)(C)C)n1 + [H],5.196
C-C,[CH3] + CC(C)(C)c1n[c]c[nH]1,4.741
C-C,Cc1c[nH][c]n1 + C[C](C)C,4.587
C-H,[CH2]C(C)(C)c1nc(C)c[nH]1 + [H],4.464
C-H,[CH2]c1c[nH]c(C(C)(C)C)n1 + [H],3.923
C-C,C[C](C)c1nc(C)c[nH]1 + [CH3],3.255

## CC(C)n1cnnc1OC(F)(F)F

bond,radicals formed,enthalpy of homolysis (eV)
C-F,CC(C)n1cnnc1O[C](F)F + [F],5.505
C-H,CC(C)n1[c]nnc1OC(F)(F)F + [H],5.120
C-O,CC(C)n1[c]nnc1 + [O]C(F)(F)F,4.920
C-H,[CH2]C(C)n1cnnc1OC(F)(F)F + [H],4.444
C-H,C[C](C)n1cnnc1OC(F)(F)F + [H],4.175
C-C,[CH3] + C[CH]n1cnnc1OC(F)(F)F,3.690
C-N,C[CH]C + FC(F)(F)OC1=NN=C[N]1,3.587
C-O,CC(C)n1cnnc1[O] + F[C](F)F,3.069

## CC(=O)c1ccncc1C1CC1

bond,radicals formed,enthalpy of homolysis (eV)
C-H,CC(=O)c1[c]cncc1C1CC1 + [H],4.844
C-C,CC(=O)c1[c]cncc1 + [CH]1CC1,4.753
C-H,CC(=O)c1ccncc1C1[CH]C1 + [H],4.705
C-H,CC(=O)c1c[c]ncc1C1CC1 + [H],4.666
C-H,CC(=O)c1ccn[c]c1C1CC1 + [H],4.596
C-H,CC(=O)c1ccncc1[C]1CC1 + [H],4.189
C-H,[CH2]C(=O)c1ccncc1C1CC1 + [H],4.142
C-C,C[C]=O + [c]1ccncc1C1CC1,4.010
C-C,[CH3] + O=[C]c1ccncc1C1CC1,3.645

## CC(=O)c1nc(C(C)C)co1

bond,radicals formed,enthalpy of homolysis (eV)
C-H,CC(=O)c1nc(C(C)C)[c]o1 + [H],5.243
C-C,CC(=O)c1n[c]co1 + C[CH]C,4.765
C-C,C[C]=O + CC(C)c1co[c]n1,4.459
C-H,[CH2]C(C)c1coc(C(C)=O)n1 + [H],4.452
C-H,[CH2]C(=O)c1nc(C(C)C)co1 + [H],4.146
C-C,[CH3] + CC(C)c1coc([C]=O)n1,3.853
C-H,C[C](C)c1coc(C(C)=O)n1 + [H],3.770
C-C,C[CH]c1coc(C(C)=O)n1 + [CH3],3.408